# Calculated electron affinities of radicals (isolated molecules, 298.15 K, ±2 kJ/mol)

radical	anion	electron affinity (kJ/mol)
[CH2]C(=O)SCCC=C	C=CCCSC([CH2-])=O	212.6
C=CCSC(=O)[CH]CCO	C=CCSC(=O)[CH-]CCO	236.6
[CH2]C(=O)SCC=C	C=CCSC([CH2-])=O	214.9
CC#C[CH]C(=O)SCCC(C)=O	CC#C[CH-]C(=O)SCCC(C)=O	225.5
CC#CCC(=O)SC[CH]C(C)=O	CC#CCC(=O)SC[CH-]C(C)=O	208.0
[CH2]C(=O)CCSC(=O)CC#CC	[CH2-]C(=O)CCSC(=O)CC#CC	204.7
CC#C[CH]C(=O)SCN	CC#C[CH-]C(=O)SCN	217.0
CC#C[CH]C(=O)SCc1ccc(Cl)cc1	CC#C[CH-]C(=O)SCc1ccc(Cl)cc1	230.4
CC#CCSC(=O)[CH]c1ccc([N+](=O)[O-])cc1	CC#CCSC(=O)[CH-]c1ccc([N+](=O)[O-])cc1	293.0
[CH2]C(=O)CC(=O)SCCl	[CH2-]C(=O)CC(=O)SCCl	240.4
CC(=O)[CH]C(=O)SCCl	CC(=O)[CH-]C(=O)SCCl	323.8
[CH2]C(=O)CC(=O)SC[SiH3]	[CH2-]C(=O)CC(=O)SC[SiH3]	223.1
CC(=O)[CH]C(=O)SC[SiH3]	CC(=O)[CH-]C(=O)SC[SiH3]	302.6
CC(=O)[CH]CC(=O)SC[N+](=O)[O-]	CC(=O)[CH-]CC(=O)SC[N+](=O)[O-]	252.9
CC(=O)C[CH]C(=O)SC[N+](=O)[O-]	CC(=O)C[CH-]C(=O)SC[N+](=O)[O-]	286.0
[CH2]C(=O)CCSC(=O)Cc1ccco1	[CH2-]C(=O)CCSC(=O)Cc1ccco1	200.7
CC(=O)[CH]CSC(=O)Cc1ccco1	CC(=O)[CH-]CSC(=O)Cc1ccco1	213.2
CC(=O)CCSC(=O)[CH]c1ccco1	CC(=O)CCSC(=O)[CH-]c1ccco1	219.6
[CH2]C(=O)CSC(=O)CS(C)(=O)=O	[CH2-]C(=O)CSC(=O)CS(C)(=O)=O	259.7
CC(=O)[CH]SC(=O)CS(C)(=O)=O	CC(=O)[CH-]SC(=O)CS(C)(=O)=O	281.8
CC(=O)CSC(=O)[CH]S(C)(=O)=O	CC(=O)CSC(=O)[CH-]S(C)(=O)=O	338.0
[CH2]S(=O)(=O)CC(=O)SCC(C)=O	[CH2-]S(=O)(=O)CC(=O)SCC(C)=O	275.9